## Vibrations (calculated, gas phase, harmonic)

### N#CCOCOCc1ccccc1, C10H11NO2

Vibrational wavenumbers, cm⁻¹: 35, 44, 46, 59, 125, 146, 228, 285, 314, 342, 351, 410, 434, 496, 587, 597, 628, 629, 711, 763, 834, 862, 906, 925, 944, 964, 990, 993, 1009, 1020, 1029, 1049, 1101, 1113, 1157, 1174, 1193, 1199, 1241, 1289, 1310, 1336, 1347, 1365, 1394, 1401, 1442, 1486, 1489, 1498, 1521, 1534, 1635, 1654, 2293, 3035, 3043, 3068, 3103, 3106, 3138, 3175, 3179, 3189, 3198, 3208
Zero-point energy: 122.0 kcal/mol
Entropy at 298.15 K (vibrations below 60 cm^-1 counted as 60): 460.6 J/(mol K)
Rotational constants (GHz): 1.268, 0.536, 0.463

### N#Cc1ccc(COCOCB(O)O)cc1, C10H12BNO4

Vibrational wavenumbers, cm⁻¹: 10, 24, 34, 34, 65, 113, 119, 144, 171, 226, 243, 316, 350, 385, 405, 407, 428, 457, 489, 529, 548, 573, 591, 634, 654, 662, 704, 753, 809, 830, 859, 860, 914, 950, 972, 978, 995, 1019, 1028, 1042, 1067, 1106, 1128, 1157, 1193, 1197, 1218, 1238, 1241, 1283, 1296, 1320, 1337, 1349, 1399, 1422, 1437, 1448, 1472, 1490, 1502, 1517, 1547, 1615, 1661, 2282, 3008, 3038, 3047, 3060, 3099, 3107, 3183, 3192, 3210, 3211, 3819, 3859
Zero-point energy: 137.3 kcal/mol
Entropy at 298.15 K (vibrations below 60 cm^-1 counted as 60): 528.6 J/(mol K)
Rotational constants (GHz): 1.363, 0.191, 0.177

### N#Cc1ccc(COCOCC(F)(F)F)cc1, C11H10F3NO2

Vibrational wavenumbers, cm⁻¹: 6, 15, 25, 31, 62, 114, 117, 151, 176, 228, 242, 313, 351, 362, 397, 400, 407, 428, 528, 541, 548, 560, 573, 600, 653, 697, 704, 752, 831, 858, 859, 871, 951, 978, 994, 995, 1014, 1021, 1042, 1102, 1128, 1161, 1196, 1198, 1202, 1217, 1218, 1239, 1289, 1312, 1319, 1322, 1335, 1349, 1401, 1436, 1448, 1467, 1504, 1513, 1522, 1548, 1615, 1661, 2281, 3038, 3046, 3053, 3101, 3110, 3112, 3186, 3192, 3211, 3212
Zero-point energy: 125.3 kcal/mol
Entropy at 298.15 K (vibrations below 60 cm^-1 counted as 60): 531.5 J/(mol K)
Rotational constants (GHz): 1.292, 0.163, 0.155

### N#Cc1ccc(COCOCC(N)=O)cc1, C11H12N2O3

Vibrational wavenumbers, cm⁻¹: 29, 33, 48, 71, 72, 115, 140, 166, 197, 218, 275, 310, 320, 350, 407, 415, 447, 474, 499, 525, 547, 552, 566, 628, 654, 675, 702, 750, 828, 855, 860, 896, 956, 976, 995, 1006, 1017, 1036, 1040, 1103, 1108, 1129, 1157, 1197, 1201, 1219, 1240, 1265, 1293, 1319, 1337, 1349, 1376, 1401, 1423, 1438, 1448, 1492, 1495, 1518, 1548, 1612, 1614, 1661, 1772, 2280, 3020, 3036, 3044, 3095, 3099, 3106, 3179, 3190, 3207, 3213, 3599, 3740
Zero-point energy: 138.9 kcal/mol
Entropy at 298.15 K (vibrations below 60 cm^-1 counted as 60): 518.7 J/(mol K)
Rotational constants (GHz): 0.770, 0.430, 0.322

### N#Cc1ccc(COCOCCC(=O)O)cc1, C12H13NO4

Vibrational wavenumbers, cm⁻¹: 12, 23, 36, 42, 63, 79, 119, 135, 154, 218, 237, 261, 310, 334, 354, 393, 407, 426, 511, 527, 532, 549, 575, 615, 654, 663, 673, 706, 759, 829, 831, 858, 862, 867, 942, 979, 994, 1008, 1021, 1042, 1044, 1092, 1118, 1128, 1165, 1181, 1190, 1197, 1218, 1242, 1250, 1279, 1294, 1322, 1325, 1334, 1352, 1413, 1417, 1437, 1446, 1453, 1460, 1514, 1516, 1525, 1547, 1615, 1661, 1814, 2280, 3020, 3035, 3064, 3067, 3084, 3095, 3121, 3123, 3186, 3188, 3209, 3210, 3770
Zero-point energy: 149.5 kcal/mol
Entropy at 298.15 K (vibrations below 60 cm^-1 counted as 60): 542.1 J/(mol K)
Rotational constants (GHz): 0.844, 0.224, 0.195

### N#Cc1ccc(COCOCOC(F)(F)F)cc1, C11H10F3NO3

Vibrational wavenumbers, cm⁻¹: 9, 21, 26, 43, 53, 68, 80, 143, 150, 187, 211, 292, 303, 339, 386, 406, 418, 444, 452, 506, 547, 548, 569, 607, 625, 655, 656, 694, 703, 756, 831, 857, 858, 866, 946, 966, 982, 992, 1003, 1041, 1043, 1090, 1131, 1150, 1176, 1199, 1201, 1215, 1219, 1241, 1270, 1295, 1311, 1321, 1336, 1352, 1356, 1402, 1434, 1445, 1462, 1499, 1525, 1529, 1548, 1615, 1661, 2281, 3038, 3056, 3097, 3104, 3127, 3167, 3186, 3191, 3209, 3211
Zero-point energy: 128.6 kcal/mol
Entropy at 298.15 K (vibrations below 60 cm^-1 counted as 60): 551.7 J/(mol K)
Rotational constants (GHz): 0.583, 0.229, 0.182